**Calculated enthalpies of isomers (gas phase, 298.15 K)**

C7H11NO (±0.19 kcal/mol):

| isomer | relative enthalpy (kcal/mol) |
| --- | --- |
| C#C[C@H]1C[C@]1(N)OCC | 0.4 |
| C#C[C@H]1C[C@@]1(N)OCC | 0.0 |

C7H14N2O2 (±0.2 kcal/mol):

| isomer | relative enthalpy (kcal/mol) |
| --- | --- |
| CC(C)(C)/C=N\OC(=O)CN | 2.7 |
| CC(C)(C)/C=N/OC(=O)CN | 0.0 |

C3H4ClNOS (±0.17 kcal/mol):

| isomer | relative enthalpy (kcal/mol) |
| --- | --- |
| O=C1N[C@H](S)[C@@H]1Cl | 0.3 |
| O=C1N[C@H](S)[C@H]1Cl | 0.0 |

C8H15N3OSi (±0.6 kcal/mol):

| isomer | relative enthalpy (kcal/mol) |
| --- | --- |
| CC(=O)NC[Si](C)(C)c1ccn[nH]1 | 17.5 |
| CC(=O)Nc1cc([Si](C)(C)C)n[nH]1 | 15.4 |
| C[Si](C)(C)Oc1ccc(CN)nn1 | 12.3 |
| C[Si](C)(CCC(N)=O)n1cccn1 | 0.0 |

C11H17NO3 (±0.2 kcal/mol):

| isomer | relative enthalpy (kcal/mol) |
| --- | --- |
| O=C(O)/C(=N\[C@H]1CCOC1)C1CCCC1 | 4.3 |
| O=C(O)/C(=N/[C@H]1CCOC1)C1CCCC1 | 0.0 |

C8H19NSi (±0.2 kcal/mol):

| isomer | relative enthalpy (kcal/mol) |
| --- | --- |
| C[Si](C)(C)[C@H]1CC[C@H](N)C1 | 0.0 |
| C[Si](C)(C)[C@H]1CC[C@@H](N)C1 | 0.0 |

C8H13F3N6O2 (±0.8 kcal/mol):

| isomer | relative enthalpy (kcal/mol) |
| --- | --- |
| NN[C@H]1c2nn[nH]c2CC[C@@H](OC(F)(F)F)[C@@H]1NO | 40.4 |
| Cn1cc(O[C@H]2N[C@](N)(NCC(F)(F)F)CO2)nn1 | 0.0 |

C5H7ClN2O (±0.4 kcal/mol):

| isomer | relative enthalpy (kcal/mol) |
| --- | --- |
| N#C[C@](N)(CCl)[C@H]1CO1 | 39.2 |
| CC(=O)NC[C@H](Cl)C#N | 0.0 |